Computed bond dissociation enthalpy by substituent (isolated molecules, 298.15 K, from a machine-learned potential, ±2 kJ/mol)

substituent: molecule; product; bond dissociation enthalpy (kJ/mol)
- methylthio: CSc1cccc(OCN(C)C)c1; CSc1c[c]ccc1 + CN(C)C[O]; 420
- isopropyl: CC(C)c1cccc(OCN(C)C)c1; CC(C)c1c[c]ccc1 + CN(C)C[O]; 423
- methyl: Cc1cccc(OCN(C)C)c1; Cc1c[c]ccc1 + CN(C)C[O]; 423
- H: CN(C)COc1ccccc1; CN(C)C[O] + [c]1ccccc1; 423
- amino: CN(C)COc1cccc(N)c1; CN(C)C[O] + Nc1c[c]ccc1; 424
- phenyl: CN(C)COc1cccc(-c2ccccc2)c1; CN(C)C[O] + [c]1cccc(-c2ccccc2)c1; 424
- mercapto: CN(C)COc1cccc(S)c1; CN(C)C[O] + Sc1c[c]ccc1; 424
- vinyl: C=Cc1cccc(OCN(C)C)c1; C=Cc1c[c]ccc1 + CN(C)C[O]; 424
- aminomethyl: CN(C)COc1cccc(CN)c1; CN(C)C[O] + NCc1c[c]ccc1; 425
- hydroxymethyl: CN(C)COc1cccc(CO)c1; CN(C)C[O] + OCc1c[c]ccc1; 425
- benzyl: CN(C)COc1cccc(Cc2ccccc2)c1; CN(C)C[O] + [c]1cccc(Cc2ccccc2)c1; 425
- hydroxy: CN(C)COc1cccc(O)c1; CN(C)C[O] + Oc1c[c]ccc1; 425
- ethynyl: C#Cc1cccc(OCN(C)C)c1; C#Cc1c[c]ccc1 + CN(C)C[O]; 425
- chloro: CN(C)COc1cccc(Cl)c1; CN(C)C[O] + Clc1c[c]ccc1; 425
- acetamido: CC(=O)Nc1cccc(OCN(C)C)c1; CC(=O)Nc1c[c]ccc1 + CN(C)C[O]; 427
- acetyl: CC(=O)c1cccc(OCN(C)C)c1; CC(=O)c1c[c]ccc1 + CN(C)C[O]; 427
- carbamoyl: CN(C)COc1cccc(C(N)=O)c1; CN(C)C[O] + NC(=O)c1c[c]ccc1; 428
- formyl: CN(C)COc1cccc(C=O)c1; CN(C)C[O] + O=Cc1c[c]ccc1; 428
- cyano: CN(C)COc1cccc(C#N)c1; CN(C)C[O] + N#Cc1c[c]ccc1; 428
- methylsulfonyl: CN(C)COc1cccc(S(C)(=O)=O)c1; CN(C)C[O] + CS(=O)(=O)c1c[c]ccc1; 429